Reaction energies, calculated (gas phase, 298.15 K, from a machine-learned potential, ±0.7 kcal/mol)

| reaction | type | reaction enthalpy (kcal/mol) | Gibbs energy of reaction (kcal/mol) |
| --- | --- | --- | --- |
| NC(F)C(=O)OCC(=O)O + methane (C) ⇌ CCOC(=O)C(N)F + formic acid (O=CO) | exchange of groups with methane | 4.9 | 2.7 |
| NC(F)C(=O)OCC(F)(F)F + methane (C) ⇌ CC(F)(F)F + COC(=O)C(N)F | exchange of groups with methane | -2.2 | -3.8 |